**Calculated reaction energies (gas phase, 298.15 K, ±0.5 kcal/mol)**

reaction	type	ΔH (kcal/mol)
O=CC(O)(O)C[SiH3] + O (water) -> OC(O)C(O)(O)C[SiH3]	hydration of the carbonyl group	-10.9
O=CC(O)(O)C[SiH3] + [H][H] (hydrogen) -> OCC(O)(O)C[SiH3]	hydrogenation of the C=O bond	-22.5